Heats of reaction (calculated, gas phase, 298.15 K, ±1 kcal/mol)

| reaction | reaction enthalpy (kcal/mol) | ΔG (kcal/mol) |
| --- | --- | --- |
| CN(CP(C)C)C(=O)Cc1ccc(C#N)cc1 + O[N+](=O)[O-] → CN(CP(C)C)C(=O)Cc1ccc(C#N)cc1[N+](=O)[O-] + O | -27.5 | -25.5 |
| CN(CP(C)C)C(=O)Cc1ccc(C#N)cc1 + O → CN(CP(C)C)C(=O)Cc1ccc(C(N)=O)cc1 | -17.6 | -6.1 |